Calculated isomers (isolated molecules, 298.15 K)

C12H15NO2 (±3 kJ/mol)

isomer: relative enthalpy (kJ/mol)
- Cc1ccc(/C=N/C(=O)CCCO)cc1: 0
- COCCC(=O)/N=C/c1ccc(C)cc1: 46

C16H24O3S2 (±1.3 kJ/mol)

- COC(=O)[C@@]1(C(C)(C)CCc2occc2C)C[C@@H](SC)S1: 0
- COC(=O)[C@@]1(C(C)(C)CCc2occc2C)C[C@H](SC)S1: 1

C10H23FN3P (±1 kJ/mol)

- C[C@@H]1CCC[C@@H](F)[C@H]([P@@](C)CNN)NC1: 0
- C[C@@H]1CCC[C@@H](F)[C@H]([P@](C)CNN)NC1: 0
- C[C@@H]1CCC[C@@H](F)[C@@H]([P@](C)CNN)NC1: 0
- C[C@@H]1CCC[C@@H](F)[C@@H]([P@@](C)CNN)NC1: 9

C11H11NO3 (±1 kJ/mol)

- Nc1ccc(COC(=O)/C=C/C=O)cc1: 0
- Nc1ccc(COC(=O)/C=C\C=O)cc1: 10

C3H5FN2O2 (±0.8 kJ/mol)

- O=[N+]([O-])C/C=N/CF: 0
- O=[N+]([O-])C/C=N\CF: 14

C7H13N3Si (±2 kJ/mol)

- C[Si](C)(C)c1ccnc(N)n1: 0
- C=Cc1ncn([Si](C)(C)C)n1: 26
- C[Si](C)(C)c1cncc(N)n1: 36
- C[Si](C)(C)c1ncncc1N: 50
- C[Si](C)(C)Nc1ccnnc1: 62
- C[Si](C)(CN)c1cnccn1: 113
- Cc1cc([Si](C)(C)C)nnn1: 205
- Cc1cnnnc1[Si](C)(C)C: 218

C9H16O (±0.8 kJ/mol)

- C=C[C@@H](C)O/C=C/C(C)C: 0
- C=C[C@@H](C)O/C=C\C(C)C: 0

C6H5FS (±1.5 kJ/mol)

- Fc1ccccc1S: 0
- Fc1cccc(S)c1: 0
- Fc1ccc(S)cc1: 3
- F/C=C\c1cccs1: 70
- F/C=C\c1ccsc1: 71
- C=Cc1cscc1F: 83
- C=Cc1ccc(F)s1: 94